Enthalpies of isomers, calculated (gas phase, 298.15 K):

C8H17Cl2NSSi (±1 kJ/mol)

{"isomer": "C[Si](C)(C)[C@]1([C@@H](N)Cl)CS[C@@H](Cl)C1", "enthalpy_above_the_lowest_of_these_kj_per_mol": 5}
{"isomer": "C[Si](C)(C)[C@]1([C@H](N)Cl)CS[C@@H](Cl)C1", "enthalpy_above_the_lowest_of_these_kj_per_mol": 1}
{"isomer": "C[Si](C)(C)[C@]1([C@@H](N)Cl)CS[C@H](Cl)C1", "enthalpy_above_the_lowest_of_these_kj_per_mol": 0}
{"isomer": "C[Si](C)(C)[C@]1([C@H](N)Cl)CS[C@H](Cl)C1", "enthalpy_above_the_lowest_of_these_kj_per_mol": 0}

C12H21BN4O4S (±1.3 kJ/mol)

{"isomer": "C[C@H](B(O)O)c1nn[nH]c1C[C@H]1C[C@](C)(C(N)=O)[C@@H]1OCS", "enthalpy_above_the_lowest_of_these_kj_per_mol": 11}
{"isomer": "C[C@H](B(O)O)c1nn[nH]c1C[C@@H]1C[C@](C)(C(N)=O)[C@@H]1OCS", "enthalpy_above_the_lowest_of_these_kj_per_mol": 5}
{"isomer": "C[C@H](B(O)O)c1nn[nH]c1C[C@H]1C[C@@](C)(C(N)=O)[C@@H]1OCS", "enthalpy_above_the_lowest_of_these_kj_per_mol": 0}
{"isomer": "C[C@H](B(O)O)c1nn[nH]c1C[C@@H]1C[C@](C)(C(N)=O)[C@H]1OCS", "enthalpy_above_the_lowest_of_these_kj_per_mol": 0}

C9H17ClO (±0.9 kJ/mol)

{"isomer": "C[C@H]1CC[C@@H](CCO)[C@H](Cl)C1", "enthalpy_above_the_lowest_of_these_kj_per_mol": 11}
{"isomer": "C[C@H]1CC[C@H](CCO)[C@@H](Cl)C1", "enthalpy_above_the_lowest_of_these_kj_per_mol": 7}
{"isomer": "C[C@H]1CC[C@H](CCO)[C@H](Cl)C1", "enthalpy_above_the_lowest_of_these_kj_per_mol": 0}

C10H13FO (±0.9 kJ/mol)

{"isomer": "C=C[C@H](CF)OC/C=C/C#CC", "enthalpy_above_the_lowest_of_these_kj_per_mol": 2}
{"isomer": "C=C[C@H](CF)OC/C=C\\C#CC", "enthalpy_above_the_lowest_of_these_kj_per_mol": 0}

C16H11N7S (±1.4 kJ/mol)

{"isomer": "Cc1cc2ncc3ccncc3c2c(/N=N\\c2ccc(S)nn2)n1", "enthalpy_above_the_lowest_of_these_kj_per_mol": 16}
{"isomer": "Cc1cc2ncc3ccncc3c2c(/N=N/c2ccc(S)nn2)n1", "enthalpy_above_the_lowest_of_these_kj_per_mol": 0}

C7H10BClSi (±1.9 kJ/mol)

{"isomer": "[SiH3]BCc1ccc(Cl)cc1", "enthalpy_above_the_lowest_of_these_kj_per_mol": 88}
{"isomer": "[SiH3]CBc1ccc(Cl)cc1", "enthalpy_above_the_lowest_of_these_kj_per_mol": 0}